## Calculated isomers of C13H16ClF2NOS2 (gas phase, 298.15 K, from a machine-learned potential, ±1.3 kJ/mol)

isomer,ΔH relative to the lowest isomer listed (kJ/mol)
C=C[C@@H](Cl)N1C[C@@H](C(F)F)Cc2sc(SC)c(CO)c21,0.0
C=C[C@@H](Cl)N1C[C@H](C(F)F)Cc2sc(SC)c(CO)c21,11.4